## Enthalpies of homolysis of C#CCNc1cccc(OC(C)=O)c1, calculated (isolated molecules, 298.15 K, ±2 kJ/mol)

bond: radicals formed | enthalpy of homolysis (kJ/mol)
C-N: C#C[CH2] + CC(=O)Oc1cccc([NH])c1 | 252.7
C-O: C#CCNc1cccc([O])c1 + C[C]=O | 313.7
C-H: C#C[CH]Nc1cccc(OC(C)=O)c1 + [H] | 335.5
N-H: C#CC[N]c1cccc(OC(C)=O)c1 + [H] | 373.7
C-C: C#CCNc1cccc(O[C]=O)c1 + [CH3] | 387.8
C-H: C#CCNc1cccc(OC([CH2])=O)c1 + [H] | 411.9
C-O: C#CCNc1c[c]ccc1 + CC([O])=O | 417.8
C-N: C#CC[NH] + CC(=O)Oc1c[c]ccc1 | 423.0
C-H: C#CCNc1[c]c(OC(C)=O)ccc1 + [H] | 471.1
C-H: C#CCNc1c[c]cc(OC(C)=O)c1 + [H] | 472.0
C-H: C#CCNc1[c]ccc(OC(C)=O)c1 + [H] | 473.6
C-C: [C]#C + [CH2]Nc1cccc(OC(C)=O)c1 | 477.6
C-H: C#CCNc1cc[c]c(OC(C)=O)c1 + [H] | 479.7
C-H: [C]#CCNc1cccc(OC(C)=O)c1 + [H] | 555.6